**Conformers, computed (isolated molecules, atoms numbered as in the SMILES, hydrogens last, ±0.4 kJ/mol)**

C[C@@H]1C[C@@H](C(=O)CS(N)(=O)=O)C[C@@H]2CCCC[C@H]21:

conformer,shape,ΔE (kJ/mol)
1,C3-C4-C5-O6 114°; C4-C5-C7-S8 122°; C5-C7-S8-N9 63°; C7-S8-N9-H28 77°; C1 on C2 equatorial; C5 on C4 axial; C14 on C13 equatorial; C17 on C18 equatorial; C12 on C13 equatorial; C2 on C18 equatorial; hydrogen bond N9-H···O6 2.22 Å,0.00
2,C3-C4-C5-O6 8°; C4-C5-C7-S8 108°; C5-C7-S8-N9 66°; C7-S8-N9-H28 76°; C1 on C2 equatorial; C5 on C4 axial; C14 on C13 equatorial; C17 on C18 equatorial; C12 on C13 equatorial; C2 on C18 equatorial,2.65
3,C3-C4-C5-O6 134°; C4-C5-C7-S8 -157°; C5-C7-S8-N9 -62°; C7-S8-N9-H28 -149°; C1 on C2 equatorial; C5 on C4 axial; C14 on C13 equatorial; C17 on C18 equatorial; C12 on C13 equatorial; C2 on C18 equatorial,7.33
4,C3-C4-C5-O6 -2°; C4-C5-C7-S8 56°; C5-C7-S8-N9 167°; C7-S8-N9-H28 122°; C1 on C2 equatorial; C5 on C4 axial; C14 on C13 equatorial; C17 on C18 equatorial; C12 on C13 equatorial; C2 on C18 equatorial,11.22
5,C3-C4-C5-O6 126°; C4-C5-C7-S8 -65°; C5-C7-S8-N9 80°; C7-S8-N9-H28 -123°; C1 on C2 equatorial; C5 on C4 axial; C14 on C13 equatorial; C17 on C18 equatorial; C12 on C13 equatorial; C2 on C18 equatorial,16.28

C[C@@H]1C[C@@H](C(=O)CS(N)(=O)=O)C[C@H]2CCCC[C@@H]21:

conformer,shape,ΔE (kJ/mol)
1,C3-C4-C5-O6 104°; C4-C5-C7-S8 125°; C5-C7-S8-N9 62°; C7-S8-N9-H28 -51°; C1 on C2 axial; C5 on C4 equatorial; C14 on C13 equatorial; C17 on C18 equatorial; C12 on C13 equatorial; C2 on C18 equatorial; hydrogen bond N9-H···O6 2.21 Å,0.00
2,C3-C4-C5-O6 99°; C4-C5-C7-S8 144°; C5-C7-S8-N9 66°; C7-S8-N9-H28 153°; C1 on C2 axial; C5 on C4 equatorial; C14 on C13 equatorial; C17 on C18 equatorial; C12 on C13 equatorial; C2 on C18 equatorial,5.11
3,C3-C4-C5-O6 103°; C4-C5-C7-S8 130°; C5-C7-S8-N9 69°; C7-S8-N9-H28 158°; C1 on C2 axial; C5 on C4 equatorial; C14 on C13 equatorial; C17 on C18 equatorial; C12 on C13 equatorial; C2 on C18 equatorial,5.11
4,C3-C4-C5-O6 21°; C4-C5-C7-S8 -141°; C5-C7-S8-N9 -66°; C7-S8-N9-H28 78°; C1 on C2 axial; C5 on C4 equatorial; C14 on C13 equatorial; C17 on C18 equatorial; C12 on C13 equatorial; C2 on C18 equatorial,5.57
5,C3-C4-C5-O6 114°; C4-C5-C7-S8 -51°; C5-C7-S8-N9 -168°; C7-S8-N9-H28 -122°; C1 on C2 axial; C5 on C4 equatorial; C14 on C13 equatorial; C17 on C18 equatorial; C12 on C13 equatorial; C2 on C18 equatorial,7.48